# Electron affinities of radicals, calculated (gas phase, 298.15 K, machine-learned potential, ±0.02 eV)

radical,anion,electron affinity (eV)
C1CCC(SCN2CCC[N]2)CC1,C1CCC(SCN2CCC[N-]2)CC1,0.398
C1CCC(SCC2C[N]C2)C1,C1CCC(SCC2C[N-]C2)C1,0.767
C1CCC23CCCC2[N]C3C1,C1CCC23CCCC2[N-]C3C1,0.862
C1CCC2(CCCc3nnns3)N[N]CCCC2C1,C1CCC2(CCCc3nnns3)N[N-]CCCC2C1,0.891
C1CCC23CCNC2S[N]C3C1,C1CCC23CCNC2S[N-]C3C1,1.011
C1CCC2(CCCc3nnns3)[N]NCCCC2C1,C1CCC2(CCCc3nnns3)[N-]NCCCC2C1,1.534